# Calculated vibrations (gas phase, harmonic)

## CC(=O)c1cccc(S)c1F, C8H7FOS

Harmonic vibrations (cm^-1): 22, 86, 117, 176, 193, 231, 273, 282, 343, 364, 398, 457, 547, 560, 572, 609, 640, 736, 805, 810, 840, 938, 944, 983, 1001, 1051, 1100, 1124, 1174, 1220, 1254, 1302, 1320, 1403, 1470, 1482, 1487, 1494, 1618, 1643, 1743, 2738, 3057, 3132, 3169, 3187, 3206, 3221
Zero-point energy: 80.8 kcal/mol
Entropy at 298.15 K (vibrations below 60 cm^-1 counted as 60): 422.6 J/(mol K)
Rotational constants (GHz): 1.730, 0.704, 0.502

## CC[C@H]1CCN(S(C)(=O)=O)C(=O)C1, C8H15NO3S

Harmonic vibrations (cm^-1): 38, 52, 96, 111, 151, 162, 193, 206, 235, 249, 271, 298, 333, 382, 401, 428, 471, 482, 519, 542, 598, 631, 664, 782, 791, 833, 895, 913, 945, 983, 994, 1004, 1012, 1046, 1077, 1116, 1150, 1174, 1180, 1196, 1208, 1264, 1271, 1309, 1317, 1328, 1331, 1352, 1382, 1398, 1408, 1415, 1422, 1432, 1456, 1466, 1477, 1489, 1498, 1510, 1516, 1530, 1747, 3003, 3020, 3028, 3033, 3040, 3050, 3062, 3068, 3089, 3113, 3117, 3124, 3138, 3170, 3200
Zero-point energy: 147.8 kcal/mol
Entropy at 298.15 K (vibrations below 60 cm^-1 counted as 60): 482.6 J/(mol K)
Rotational constants (GHz): 1.629, 0.405, 0.359

## [SiH3][C@H]1C=COC1, C4H8OSi

Harmonic vibrations (cm^-1): 92, 144, 187, 250, 475, 538, 641, 709, 729, 774, 845, 902, 932, 945, 957, 963, 968, 1010, 1062, 1093, 1164, 1194, 1240, 1267, 1328, 1407, 1523, 1653, 2237, 2251, 2258, 3032, 3067, 3109, 3241, 3264
Zero-point energy: 67.8 kcal/mol
Entropy at 298.15 K (vibrations below 60 cm^-1 counted as 60): 338.6 J/(mol K)
Rotational constants (GHz): 5.670, 2.177, 1.905

## CC#C[C@H]1CC[C@@H](CCO)C1, C10H16O

Harmonic vibrations (cm^-1): 34, 44, 80, 94, 151, 172, 221, 270, 302, 304, 326, 389, 431, 504, 529, 565, 582, 662, 731, 793, 836, 878, 910, 919, 924, 992, 1005, 1024, 1058, 1059, 1062, 1078, 1113, 1126, 1145, 1168, 1196, 1222, 1243, 1263, 1285, 1312, 1332, 1334, 1363, 1369, 1383, 1401, 1419, 1422, 1429, 1473, 1491, 1492, 1493, 1498, 1514, 1515, 2302, 3012, 3021, 3034, 3042, 3047, 3057, 3060, 3066, 3075, 3085, 3104, 3114, 3120, 3125, 3129, 3761
Zero-point energy: 151.7 kcal/mol
Entropy at 298.15 K (vibrations below 60 cm^-1 counted as 60): 448.8 J/(mol K)
Rotational constants (GHz): 1.288, 0.989, 0.681

## Cc1ccc(C(=S)CC(C)(C)C)cc1, C13H18S

Harmonic vibrations (cm^-1): 17, 28, 40, 57, 101, 155, 179, 232, 250, 256, 284, 291, 310, 330, 364, 383, 398, 410, 425, 446, 493, 514, 607, 649, 697, 731, 763, 812, 838, 851, 880, 921, 952, 955, 963, 968, 987, 993, 1009, 1037, 1051, 1064, 1076, 1135, 1161, 1206, 1220, 1233, 1246, 1266, 1292, 1320, 1330, 1342, 1354, 1402, 1407, 1418, 1432, 1437, 1483, 1484, 1488, 1491, 1495, 1500, 1511, 1513, 1521, 1544, 1610, 1654, 3022, 3026, 3031, 3040, 3048, 3097, 3099, 3102, 3105, 3106, 3107, 3112, 3116, 3130, 3175, 3176, 3204, 3210
Zero-point energy: 173.2 kcal/mol
Entropy at 298.15 K (vibrations below 60 cm^-1 counted as 60): 512.2 J/(mol K)
Rotational constants (GHz): 1.014, 0.371, 0.308